Calculated conformers of C1CO[C@@H]2CNC[C@@H]2C1 (isolated molecules, atoms numbered as in the SMILES, hydrogens last, ±0.4 kJ/mol):

conformer: shape | energy above the lowest (kJ/mol)
1: C5 on C4 equatorial; C7 on C8 axial | 0.00
2: C5 on C4 equatorial; C7 on C8 axial | 4.01
3: differs in other angles | 8.79
4: differs in other angles | 15.11